**Isomers, calculated (isolated molecules, 298.15 K)**

C15H23N3O5 (±1.4 kJ/mol):

| isomer | ΔH relative to the lowest isomer listed (kJ/mol) |
| --- | --- |
| CN[C@@H](CO[C@]12CCCC[C@@H]1OCOC2)c1c[nH]cc1[N+](=O)[O-] | 20.5 |
| CN[C@@H](CO[C@]12CCCC[C@H]1OCOC2)c1c[nH]cc1[N+](=O)[O-] | 18.9 |
| CN[C@@H](CO[C@@]12CCCC[C@@H]1OCOC2)c1c[nH]cc1[N+](=O)[O-] | 3.3 |
| CN[C@@H](CO[C@@]12CCCC[C@H]1OCOC2)c1c[nH]cc1[N+](=O)[O-] | 0.0 |

C15H19FSi (±3 kJ/mol):

| isomer | ΔH relative to the lowest isomer listed (kJ/mol) |
| --- | --- |
| C[Si](C)(C)/C=C/C=C/C=C/c1ccc(F)cc1 | 42.9 |
| C[Si](C)(C)[C@H]1C=C[C@H](c2ccc(F)cc2)C=C1 | 0.0 |

C11H13NO3S (±3 kJ/mol):

| isomer | ΔH relative to the lowest isomer listed (kJ/mol) |
| --- | --- |
| C[S@@](=O)[C@H]1CC[C@@H]1c1ccc([N+](=O)[O-])cc1 | 369.6 |
| Cc1ccc(C[C@@](O)(C#N)S(C)(=O)=O)cc1 | 51.8 |
| C[S@@](=O)[C@H]1C(=O)OC[C@@H]1c1ccc(N)cc1 | 23.5 |
| C=C[C@@H](OC(=O)CNC(C)=O)c1cccs1 | 3.7 |
| C=C[C@@H](NC(C)=O)OC(=O)Cc1cccs1 | 0.0 |

C12H19F2OP (±1.1 kJ/mol):

| isomer | ΔH relative to the lowest isomer listed (kJ/mol) |
| --- | --- |
| C#C[C@@]1(C)CCC[C@@](O)(C(F)(F)P(C)C)C1 | 10.6 |
| C#C[C@@]1(C)CCC[C@](O)(C(F)(F)P(C)C)C1 | 0.0 |

C17H24ClN3O3 (±1.4 kJ/mol):

| isomer | ΔH relative to the lowest isomer listed (kJ/mol) |
| --- | --- |
| O=[N+]([O-])[C@@]1(CCCc2cnc(Cl)nc2)C[C@@H]2CCCC[C@H]2CCO1 | 35.3 |
| O=[N+]([O-])[C@@]1(CCCc2cnc(Cl)nc2)C[C@H]2CCCC[C@H]2CCO1 | 26.4 |
| O=[N+]([O-])[C@@]1(CCCc2cnc(Cl)nc2)C[C@@H]2CCCC[C@@H]2CCO1 | 13.7 |
| O=[N+]([O-])[C@@]1(CCCc2cnc(Cl)nc2)C[C@H]2CCCC[C@@H]2CCO1 | 0.0 |

C9H19N3O2 (±1 kJ/mol):

| isomer | ΔH relative to the lowest isomer listed (kJ/mol) |
| --- | --- |
| NN[C@@H]1CC[C@H](C=O)CCCN1CO | 2.2 |
| NN[C@@H]1CC[C@@H](C=O)CCCN1CO | 0.0 |